Conformers (calculated, isolated molecules, atoms numbered as in the SMILES, hydrogens last, ±0.1 kcal/mol)

**CP(C)Cc1cccc([C@@H]2CO2)c1**

conformer	shape	ΔE (kcal/mol)
1	C1-P2-C4-C5 -50°; P2-C4-C5-C6 91°; C8-C9-C10-C11 -130°	0.00
2	C1-P2-C4-C5 -51°; P2-C4-C5-C6 -90°; C8-C9-C10-C11 -133°	0.01
3	C1-P2-C4-C5 -48°; P2-C4-C5-C6 -89°; C8-C9-C10-C11 50°	0.22
4	C1-P2-C4-C5 69°; P2-C4-C5-C6 -105°; C8-C9-C10-C11 48°	0.38

**CC(=O)c1nncc(CCO)c1/N=C/c1nnn(C#N)n1**

conformer	shape	ΔE (kcal/mol)
1	C1-C2-C4-N5 25°; C7-C8-C9-C10 84°; C8-C9-C10-O11 63°; C9-C10-O11-H30 -176°; C8-C12-N13-C14 108°	0.00
2	C1-C2-C4-N5 25°; C7-C8-C9-C10 84°; C8-C9-C10-O11 63°; C9-C10-O11-H30 -176°; C8-C12-N13-C14 107°	0.20
3	C1-C2-C4-N5 23°; C7-C8-C9-C10 92°; C8-C9-C10-O11 -63°; C9-C10-O11-H30 177°; C8-C12-N13-C14 118°	0.99
4	C1-C2-C4-N5 -21°; C7-C8-C9-C10 98°; C8-C9-C10-O11 -64°; C9-C10-O11-H30 79°; C8-C12-N13-C14 -114°	1.49
5	C1-C2-C4-N5 -22°; C7-C8-C9-C10 -95°; C8-C9-C10-O11 60°; C9-C10-O11-H30 74°; C8-C12-N13-C14 -117°	1.72

**CC(=O)c1nncc(CCO)c1/N=C\c1nnn(C#N)n1**

conformer	shape	ΔE (kcal/mol)
1	C1-C2-C4-N5 -17°; C7-C8-C9-C10 -82°; C8-C9-C10-O11 -65°; C9-C10-O11-H30 -174°; C8-C12-N13-C14 -103°	0.00
2	C1-C2-C4-N5 28°; C7-C8-C9-C10 101°; C8-C9-C10-O11 -54°; C9-C10-O11-H30 72°; C8-C12-N13-C14 107°	0.21
3	C1-C2-C4-N5 24°; C7-C8-C9-C10 90°; C8-C9-C10-O11 -66°; C9-C10-O11-H30 166°; C8-C12-N13-C14 111°	0.86
4	C1-C2-C4-N5 22°; C7-C8-C9-C10 -96°; C8-C9-C10-O11 65°; C9-C10-O11-H30 -172°; C8-C12-N13-C14 104°	1.32
5	C1-C2-C4-N5 -23°; C7-C8-C9-C10 -94°; C8-C9-C10-O11 -175°; C9-C10-O11-H30 -68°; C8-C12-N13-C14 -110°	1.43

**FC(F)c1ccc(Cc2ccccc2)o1**

conformer	shape	ΔE (kcal/mol)
1	F1-C2-C4-C5 -8°; C6-C7-C8-C9 0°; C7-C8-C9-C10 86°	0.00
2	F1-C2-C4-C5 107°; C6-C7-C8-C9 110°; C7-C8-C9-C10 110°	0.45
3	F1-C2-C4-C5 106°; C6-C7-C8-C9 113°; C7-C8-C9-C10 97°	0.48
4	F1-C2-C4-C5 111°; C6-C7-C8-C9 111°; C7-C8-C9-C10 -94°	0.53
5	F1-C2-C4-C5 105°; C6-C7-C8-C9 106°; C7-C8-C9-C10 79°	0.62

**c1nncn1CS[C@@H]1CCN[C@@H]2OCCCC[C@@H]21**

conformer	shape	ΔE (kcal/mol)
1	C4-N5-C6-S7 125°; N5-C6-S7-C8 -78°; C6-S7-C8-C9 -164°; S7 on C8 equatorial; O13 on C12 equatorial; C17 on C18 axial	0.00
2	C4-N5-C6-S7 -112°; N5-C6-S7-C8 56°; C6-S7-C8-C9 -172°; S7 on C8 equatorial; O13 on C12 equatorial; C17 on C18 axial	0.18
3	C4-N5-C6-S7 112°; N5-C6-S7-C8 -55°; C6-S7-C8-C9 -69°; S7 on C8 equatorial; O13 on C12 equatorial; C17 on C18 axial	0.67
4	C4-N5-C6-S7 -57°; N5-C6-S7-C8 -63°; C6-S7-C8-C9 -151°	1.45
5	C4-N5-C6-S7 132°; N5-C6-S7-C8 -77°; C6-S7-C8-C9 28°; S7 on C8 equatorial; O13 on C12 equatorial; C17 on C18 axial	3.14